## Reaction enthalpies from bond strengths (calculated, gas phase, 298.15 K, bond dissociation enthalpies in kJ/mol, ±2 kJ/mol)

C#Cc1cc(F)no1 + chlorine, ClCl -> chloroacetylene, C#CCl + Fc1cc(Cl)on1: ΔH -30 kJ/mol
  broken: C-C in C#Cc1cc(F)no1 603, Cl-Cl in chlorine, ClCl 242
  formed: C-Cl in chloroacetylene, C#CCl 459, C-Cl in Fc1cc(Cl)on1 416